Enthalpies of isomers (calculated, isolated molecules, 298.15 K, from a machine-learned potential, ±0.3 kcal/mol)

C16H21N3OS

isomer: ΔH relative to the lowest isomer listed (kcal/mol)
C=C[C@@H]1CC[C@@]2(/C=C/c3cnsn3)CN[C@](C=C)(OC)[C@@H]12: 0.0
C=C[C@@H]1CC[C@@]2(/C=C/c3cnsn3)CN[C@@](C=C)(OC)[C@@H]12: 3.3
C=C[C@@H]1CC[C@]2(/C=C/c3cnsn3)CN[C@@](C=C)(OC)[C@@H]12: 11.5
C=C[C@@H]1CC[C@@]2(/C=C/c3cnsn3)CN[C@@](C=C)(OC)[C@H]12: 16.8

C14H13NO2Si

O=[N+]([O-])c1ccc(/C=C/c2cccc([SiH3])c2)cc1: 0.0
O=[N+]([O-])c1ccc(/C=C\c2cccc([SiH3])c2)cc1: 2.7

C9H11NO3

O=CC[C@@H](O)[C@@H](O)c1ccncc1: 0.0
O=CC[C@@H](O)[C@H](O)c1ccncc1: 0.7

C4H8N2O3

NC(=O)[C@@H](N)CC(=O)O: 0.0
NC(=O)C[C@@H](N)C(=O)O: 0.2
CN(C)C(=O)C[N+](=O)[O-]: 92.4